**Effects of one substituent (calculated, isolated molecules, 298.15 K, ±2 kJ/mol)**

**Bond dissociation enthalpy**

substituent: molecule | product | bond dissociation enthalpy (kJ/mol)
H: O=[N+]([O-])CNS(=O)(=O)c1ccccc1 | [NH]C[N+](=O)[O-] + O=[S](=O)c1ccccc1 | 308
acetyl: CC(=O)c1cccc(S(=O)(=O)NC[N+](=O)[O-])c1 | CC(=O)c1cccc([S](=O)=O)c1 + [NH]C[N+](=O)[O-] | 308
cyclopropyl: O=[N+]([O-])CNS(=O)(=O)c1cccc(C2CC2)c1 | [NH]C[N+](=O)[O-] + O=[S](=O)c1cccc(C2CC2)c1 | 308
mercapto: O=[N+]([O-])CNS(=O)(=O)c1cccc(S)c1 | [NH]C[N+](=O)[O-] + O=[S](=O)c1cccc(S)c1 | 308
acetamido: CC(=O)Nc1cccc(S(=O)(=O)NC[N+](=O)[O-])c1 | CC(=O)Nc1cccc([S](=O)=O)c1 + [NH]C[N+](=O)[O-] | 308
hydroxy: O=[N+]([O-])CNS(=O)(=O)c1cccc(O)c1 | [NH]C[N+](=O)[O-] + O=[S](=O)c1cccc(O)c1 | 308
ethynyl: C#Cc1cccc(S(=O)(=O)NC[N+](=O)[O-])c1 | C#Cc1cccc([S](=O)=O)c1 + [NH]C[N+](=O)[O-] | 309
formyl: O=Cc1cccc(S(=O)(=O)NC[N+](=O)[O-])c1 | O=Cc1cccc([S](=O)=O)c1 + [NH]C[N+](=O)[O-] | 309
acetoxy: CC(=O)Oc1cccc(S(=O)(=O)NC[N+](=O)[O-])c1 | CC(=O)Oc1cccc([S](=O)=O)c1 + [NH]C[N+](=O)[O-] | 309
chloro: O=[N+]([O-])CNS(=O)(=O)c1cccc(Cl)c1 | [NH]C[N+](=O)[O-] + O=[S](=O)c1cccc(Cl)c1 | 309
fluoro: O=[N+]([O-])CNS(=O)(=O)c1cccc(F)c1 | [NH]C[N+](=O)[O-] + O=[S](=O)c1cccc(F)c1 | 309
bromo: O=[N+]([O-])CNS(=O)(=O)c1cccc(Br)c1 | [NH]C[N+](=O)[O-] + O=[S](=O)c1cccc(Br)c1 | 309
carboxy: O=C(O)c1cccc(S(=O)(=O)NC[N+](=O)[O-])c1 | O=C(O)c1cccc([S](=O)=O)c1 + [NH]C[N+](=O)[O-] | 309
methoxycarbonyl: COC(=O)c1cccc(S(=O)(=O)NC[N+](=O)[O-])c1 | COC(=O)c1cccc([S](=O)=O)c1 + [NH]C[N+](=O)[O-] | 309
vinyl: C=Cc1cccc(S(=O)(=O)NC[N+](=O)[O-])c1 | C=Cc1cccc([S](=O)=O)c1 + [NH]C[N+](=O)[O-] | 309
trifluoromethyl: O=[N+]([O-])CNS(=O)(=O)c1cccc(C(F)(F)F)c1 | [NH]C[N+](=O)[O-] + O=[S](=O)c1cccc(C(F)(F)F)c1 | 309
methyl: Cc1cccc(S(=O)(=O)NC[N+](=O)[O-])c1 | Cc1cccc([S](=O)=O)c1 + [NH]C[N+](=O)[O-] | 309
amino: Nc1cccc(S(=O)(=O)NC[N+](=O)[O-])c1 | Nc1cccc([S](=O)=O)c1 + [NH]C[N+](=O)[O-] | 310
cyano: N#Cc1cccc(S(=O)(=O)NC[N+](=O)[O-])c1 | N#Cc1cccc([S](=O)=O)c1 + [NH]C[N+](=O)[O-] | 310
nitro: O=[N+]([O-])CNS(=O)(=O)c1cccc([N+](=O)[O-])c1 | [NH]C[N+](=O)[O-] + O=[N+]([O-])c1cccc([S](=O)=O)c1 | 310
methoxy: COc1cccc(S(=O)(=O)NC[N+](=O)[O-])c1 | COc1cccc([S](=O)=O)c1 + [NH]C[N+](=O)[O-] | 310
isopropyl: CC(C)c1cccc(S(=O)(=O)NC[N+](=O)[O-])c1 | CC(C)c1cccc([S](=O)=O)c1 + [NH]C[N+](=O)[O-] | 311
methylthio: CSc1cccc(S(=O)(=O)NC[N+](=O)[O-])c1 | CSc1cccc([S](=O)=O)c1 + [NH]C[N+](=O)[O-] | 311
ethyl: CCc1cccc(S(=O)(=O)NC[N+](=O)[O-])c1 | CCc1cccc([S](=O)=O)c1 + [NH]C[N+](=O)[O-] | 311
methylsulfonyl: CS(=O)(=O)c1cccc(S(=O)(=O)NC[N+](=O)[O-])c1 | CS(=O)(=O)c1cccc([S](=O)=O)c1 + [NH]C[N+](=O)[O-] | 311
dimethylamino: CN(C)c1cccc(S(=O)(=O)NC[N+](=O)[O-])c1 | CN(C)c1cccc([S](=O)=O)c1 + [NH]C[N+](=O)[O-] | 312
aminomethyl: NCc1cccc(S(=O)(=O)NC[N+](=O)[O-])c1 | NCc1cccc([S](=O)=O)c1 + [NH]C[N+](=O)[O-] | 312
tert-butyl: CC(C)(C)c1cccc(S(=O)(=O)NC[N+](=O)[O-])c1 | CC(C)(C)c1cccc([S](=O)=O)c1 + [NH]C[N+](=O)[O-] | 312
carbamoyl: NC(=O)c1cccc(S(=O)(=O)NC[N+](=O)[O-])c1 | NC(=O)c1cccc([S](=O)=O)c1 + [NH]C[N+](=O)[O-] | 315
hydroxymethyl: O=[N+]([O-])CNS(=O)(=O)c1cccc(CO)c1 | [NH]C[N+](=O)[O-] + O=[S](=O)c1cccc(CO)c1 | 315

acetyl: CC(=O)CCc1cccc(F)c1 | CC(=O)CCc1cc[c]c(F)c1 + [H] | 482
aminomethyl: NCCCc1cccc(F)c1 | NCCCc1cc[c]c(F)c1 + [H] | 482
carbamoyl: NC(=O)CCc1cccc(F)c1 | NC(=O)CCc1cc[c]c(F)c1 + [H] | 482
formyl: O=CCCc1cccc(F)c1 | O=CCCc1cc[c]c(F)c1 + [H] | 483
phenyl: Fc1cccc(CCc2ccccc2)c1 | Fc1[c]ccc(CCc2ccccc2)c1 + [H] | 483
methoxycarbonyl: COC(=O)CCc1cccc(F)c1 | COC(=O)CCc1cc[c]c(F)c1 + [H] | 483
hydroxymethyl: OCCCc1cccc(F)c1 | OCCCc1cc[c]c(F)c1 + [H] | 483
carboxy: O=C(O)CCc1cccc(F)c1 | O=C(O)CCc1cc[c]c(F)c1 + [H] | 483
amino: NCCc1cccc(F)c1 | NCCc1cc[c]c(F)c1 + [H] | 483
methylthio: CSCCc1cccc(F)c1 | CSCCc1cc[c]c(F)c1 + [H] | 483
tert-butyl: CC(C)(C)CCc1cccc(F)c1 | CC(C)(C)CCc1cc[c]c(F)c1 + [H] | 483
benzyl: Fc1cccc(CCCc2ccccc2)c1 | Fc1[c]ccc(CCCc2ccccc2)c1 + [H] | 483
cyclopropyl: Fc1cccc(CCC2CC2)c1 | Fc1[c]ccc(CCC2CC2)c1 + [H] | 483
methyl: CCCc1cccc(F)c1 | CCCc1cc[c]c(F)c1 + [H] | 483
H: CCc1cccc(F)c1 | CCc1cc[c]c(F)c1 + [H] | 483
ethyl: CCCCc1cccc(F)c1 | CCCCc1cc[c]c(F)c1 + [H] | 483
dimethylamino: CN(C)CCc1cccc(F)c1 | CN(C)CCc1cc[c]c(F)c1 + [H] | 483
methoxy: COCCc1cccc(F)c1 | COCCc1cc[c]c(F)c1 + [H] | 483
isopropyl: CC(C)CCc1cccc(F)c1 | CC(C)CCc1cc[c]c(F)c1 + [H] | 483
acetamido: CC(=O)NCCc1cccc(F)c1 | CC(=O)NCCc1cc[c]c(F)c1 + [H] | 483
mercapto: Fc1cccc(CCS)c1 | Fc1[c]ccc(CCS)c1 + [H] | 483
acetoxy: CC(=O)OCCc1cccc(F)c1 | CC(=O)OCCc1cc[c]c(F)c1 + [H] | 483
vinyl: C=CCCc1cccc(F)c1 | C=CCCc1cc[c]c(F)c1 + [H] | 483
ethynyl: C#CCCc1cccc(F)c1 | C#CCCc1cc[c]c(F)c1 + [H] | 483
cyano: N#CCCc1cccc(F)c1 | N#CCCc1cc[c]c(F)c1 + [H] | 483
hydroxy: OCCc1cccc(F)c1 | OCCc1cc[c]c(F)c1 + [H] | 483
fluoro: FCCc1cccc(F)c1 | FCCc1cc[c]c(F)c1 + [H] | 483
bromo: Fc1cccc(CCBr)c1 | Fc1[c]ccc(CCBr)c1 + [H] | 483
chloro: Fc1cccc(CCCl)c1 | Fc1[c]ccc(CCCl)c1 + [H] | 483
nitro: O=[N+]([O-])CCc1cccc(F)c1 | O=[N+]([O-])CCc1cc[c]c(F)c1 + [H] | 484
methylsulfonyl: CS(=O)(=O)CCc1cccc(F)c1 | CS(=O)(=O)CCc1cc[c]c(F)c1 + [H] | 484
trifluoromethyl: Fc1cccc(CCC(F)(F)F)c1 | Fc1[c]ccc(CCC(F)(F)F)c1 + [H] | 484

**Proton affinity**

substituent: molecule | product | proton affinity (kJ/mol)
cyano: C=CCC(=O)CC#N | C=CCC(=[OH+])CC#N | 786
nitro: C=CCC(=O)C[N+](=O)[O-] | C=CCC(=[OH+])C[N+](=O)[O-] | 802
trifluoromethyl: C=CCC(=O)CC(F)(F)F | C=CCC(=[OH+])CC(F)(F)F | 804
fluoro: C=CCC(=O)CF | C=CCC(=[OH+])CF | 805
chloro: C=CCC(=O)CCl | C=CCC(=[OH+])CCl | 816
bromo: C=CCC(=O)CBr | C=CCC(=[OH+])CBr | 821
methylsulfonyl: C=CCC(=O)CS(C)(=O)=O | C=CCC(=[OH+])CS(C)(=O)=O | 830
hydroxy: C=CCC(=O)CO | C=CCC(=[OH+])CO | 833
ethynyl: C#CCC(=O)CC=C | C#CCC(=[OH+])CC=C | 835
amino: C=CCC(=O)CN | C=CCC(=[OH+])CN | 841
mercapto: C=CCC(=O)CS | C=CCC(=[OH+])CS | 841
H: C=CCC(C)=O | C=CCC(C)=[OH+] | 842
methyl: C=CCC(=O)CC | C=CCC(=[OH+])CC | 846
vinyl: C=CCC(=O)CC=C | C=CCC(=[OH+])CC=C | 849
ethyl: C=CCC(=O)CCC | C=CCC(=[OH+])CCC | 851
formyl: C=CCC(=O)CC=O | C=CCC(=[OH+])CC=O | 851
methoxy: C=CCC(=O)COC | C=CCC(=[OH+])COC | 855
isopropyl: C=CCC(=O)CC(C)C | C=CCC(=[OH+])CC(C)C | 856
cyclopropyl: C=CCC(=O)CC1CC1 | C=CCC(=[OH+])CC1CC1 | 857
carboxy: C=CCC(=O)CC(=O)O | C=CCC(=[OH+])CC(=O)O | 860
phenyl: C=CCC(=O)Cc1ccccc1 | C=CCC(=[OH+])Cc1ccccc1 | 861
tert-butyl: C=CCC(=O)CC(C)(C)C | C=CCC(=[OH+])CC(C)(C)C | 862
methylthio: C=CCC(=O)CSC | C=CCC(=[OH+])CSC | 863
benzyl: C=CCC(=O)CCc1ccccc1 | C=CCC(=[OH+])CCc1ccccc1 | 865
hydroxymethyl: C=CCC(=O)CCO | C=CCC(=[OH+])CCO | 867
dimethylphosphino: C=CCC(=O)CP(C)C | C=CCC(=[OH+])CP(C)C | 870
acetyl: C=CCC(=O)CC(C)=O | C=CCC(=[OH+])CC(C)=O | 873
methoxycarbonyl: C=CCC(=O)CC(=O)OC | C=CCC(=[OH+])CC(=O)OC | 876